## Electron affinities of radicals (calculated, gas phase, 298.15 K, ±0.5 kcal/mol)

radical               anion                  electron affinity (kcal/mol)
CC([NH])(O)[SiH3]     CC([NH-])(O)[SiH3]     36.9
C=C[C](OC#N)C(C)=O    C=C[C-](OC#N)C(C)=O    58.2
[CH2]C(=O)C(C=C)OC#N  C=CC(OC#N)C([CH2-])=O  61.1